Calculated enthalpies of isomers (gas phase, 298.15 K)

C10H16F3N3O2 (±0.3 kcal/mol)

isomer	relative enthalpy (kcal/mol)
C#C[C@]1(OC)CC[C@@H](CO)[C@@](NN)(C(F)(F)F)N1	0.0
C#C[C@]1(OC)CC[C@@H](CO)[C@](NN)(C(F)(F)F)N1	0.6
C#C[C@]1(OC)CC[C@H](CO)[C@@](NN)(C(F)(F)F)N1	1.8
C#C[C@]1(OC)CC[C@H](CO)[C@](NN)(C(F)(F)F)N1	2.8

C11H18O (±0.5 kcal/mol)

isomer	relative enthalpy (kcal/mol)
CC(C)CC(=O)/C=C/CC1CC1	0.0
C=C/C=C/[C@H](OC=C)C(C)(C)C	10.5

C11H11N (±0.5 kcal/mol)

isomer	relative enthalpy (kcal/mol)
CCc1ccc2ccccc2n1	0.0
CCc1ccc2cccnc2c1	1.9
C=C(C)c1ccc(CC#N)cc1	22.9
C=CCc1cccc(CC#N)c1	26.9
N#Cc1cccc(C2CCC2)c1	29.4

C5H7FO2 (±0.18 kcal/mol)

isomer	relative enthalpy (kcal/mol)
CC(=O)[C@H](O)/C=C\F	0.0
CC(=O)[C@H](O)/C=C/F	0.6

C13H11BrF2N4O3 (±0.3 kcal/mol)

isomer	relative enthalpy (kcal/mol)
O=C(C/C=N\c1ccnnc1Br)Nc1cc(C(F)F)oc1CO	0.0
O=C(C/C=N/c1ccnnc1Br)Nc1cc(C(F)F)oc1CO	2.7

C13H15FO (±0.7 kcal/mol)

isomer	relative enthalpy (kcal/mol)
C=C(C)[C@H](CC=O)Cc1ccc(F)cc1	0.0
CC(C)/C=C/[C@H](C=O)c1ccc(F)cc1	1.7